Calculated enthalpies of isomers (gas phase, 298.15 K):

**C10H12N2O2 (±0.03 eV)**

isomer,relative enthalpy (eV)
Nc1ccc(C(=O)/C=C\[C@H](N)O)cc1,0.000
N#CCC[C@H](O)[C@@H](O)c1ccncc1,0.092
NC[C@H](O)/C=C/C(=O)c1ccncc1,0.579
COC(CC#N)(OC)c1ccncc1,0.830

**C10H14O2 (±0.02 eV)**

isomer,relative enthalpy (eV)
CC[C@](O)(OC)c1ccccc1,0.000
CC(=O)c1ccc(C(C)(C)C)o1,0.042
COCC[C@H](O)c1ccccc1,0.417
COc1ccc(CCCO)cc1,0.425
O=C(O)CC1=CCC[C@H]1C1CC1,0.464
COC(=O)C1=C[C@H](C2CCC2)C1,1.912

**C6H9N3 (±0.008 eV)**

isomer,relative enthalpy (eV)
[N-]=[N+]=N/C=C\CC1CC1,0.000
[N-]=[N+]=N/C=C/CC1CC1,0.013

**C8H10 (±0.008 eV)**

isomer,relative enthalpy (eV)
C#C/C=C\CCC=C,0.000
C#C/C=C/CCC=C,0.014